Computed reaction enthalpies from bond strengths (gas phase, 298.15 K, bond dissociation enthalpies in kJ/mol, from a machine-learned potential, ±2 kJ/mol):

O=C(OCF)C(O)Cc1ccccc1 + [H][H] → OCF + O=CC(O)Cc1ccccc1
Broken: O-C in O=C(OCF)C(O)Cc1ccccc1 401.9, H-H in [H][H] 435.4
Formed: O-H in OCF 435.8, C-H in O=CC(O)Cc1ccccc1 381.4
ΔH = 837.3 - 817.2 = 20.1 kJ/mol

CCC(=O)C=CCCN + [H][H] → C=CCCN + CCC=O
Broken: C-C in CCC(=O)C=CCCN 404.4, H-H in [H][H] 435.4
Formed: C-H in C=CCCN 464.9, C-H in CCC=O 373.7
ΔH = 839.8 - 838.6 = 1.2 kJ/mol

COCNC(=O)OCSC + F → CSCOC(=O)NCF + CO
Broken: C-O in COCNC(=O)OCSC 340.9, F-H in F 570.3
Formed: C-F in CSCOC(=O)NCF 458.7, O-H in CO 438.1
ΔH = 911.2 - 896.8 = 14.4 kJ/mol